Calculated enthalpies of homolysis (gas phase, 298.15 K, some bonds left out, ±0.02 eV)

**O=CN1CCN(S)CC1**

bond	radicals formed	enthalpy of homolysis (eV)
C-H	O=CN1[CH]CN(S)CC1 + [H]	4.205
C-H	O=CN1C[CH]N(S)CC1 + [H]	4.130
C-N	[CH]=O + SN1CC[N]CC1	4.105
C-H	O=[C]N1CCN(S)CC1 + [H]	4.094
S-H	O=CN1CCN([S])CC1 + [H]	3.085
N-S	O=CN1CC[N]CC1 + [SH]	2.737

**O=[N+]([O-])N1CCN(Br)CC1**

bond	radicals formed	enthalpy of homolysis (eV)
C-H	O=[N+]([O-])N1[CH]CN(Br)CC1 + [H]	4.098
Br-N	O=[N+]([O-])N1CC[N]CC1 + [Br]	2.072
N-N	O=[N+][O-] + BrN1CC[N]CC1	2.066

**O=[N+]([O-])N1CCN(CO)CC1**

bond	radicals formed	enthalpy of homolysis (eV)
O-H	[O]CN1CCN([N+](=O)[O-])CC1 + [H]	4.543
C-H	O=[N+]([O-])N1[CH]CN(CO)CC1 + [H]	4.069
C-H	O=[N+]([O-])N1C[CH]N(CO)CC1 + [H]	4.067
C-H	O=[N+]([O-])N1CCN([CH]O)CC1 + [H]	4.064
C-O	[CH2]N1CCN([N+](=O)[O-])CC1 + [OH]	3.930
C-N	O=[N+]([O-])N1CC[N]CC1 + [CH2]O	3.562
N-N	O=[N+][O-] + OCN1CC[N]CC1	2.089

**O=[N+]([O-])N1CCN(Cc2ccccc2)CC1**

bond	radicals formed	enthalpy of homolysis (eV)
C-H	O=[N+]([O-])N1CCN(Cc2[c]cccc2)CC1 + [H]	4.914
C-H	O=[N+]([O-])N1CCN(Cc2cc[c]cc2)CC1 + [H]	4.897
C-H	O=[N+]([O-])N1CCN(Cc2c[c]ccc2)CC1 + [H]	4.883
C-C	[CH2]N1CCN([N+](=O)[O-])CC1 + [c]1ccccc1	4.183
C-H	O=[N+]([O-])N1[CH]CN(Cc2ccccc2)CC1 + [H]	4.079
C-H	O=[N+]([O-])N1C[CH]N(Cc2ccccc2)CC1 + [H]	4.048
C-H	O=[N+]([O-])N1CCN([CH]c2ccccc2)CC1 + [H]	3.706
C-N	O=[N+]([O-])N1CC[N]CC1 + [CH2]c1ccccc1	3.049
N-N	O=[N+][O-] + c1ccc(CN2CC[N]CC2)cc1	2.118

**O=[N+]([O-])N1CCN(Cl)CC1**

bond	radicals formed	enthalpy of homolysis (eV)
C-H	O=[N+]([O-])N1[CH]CN(Cl)CC1 + [H]	4.100
Cl-N	O=[N+]([O-])N1CC[N]CC1 + [Cl]	2.521
N-N	O=[N+][O-] + ClN1CC[N]CC1	2.066

**O=[N+]([O-])N1CCN(S)CC1**

bond	radicals formed	enthalpy of homolysis (eV)
C-H	O=[N+]([O-])N1C[CH]N(S)CC1 + [H]	4.116
C-H	O=[N+]([O-])N1[CH]CN(S)CC1 + [H]	4.095
S-H	O=[N+]([O-])N1CCN([S])CC1 + [H]	3.099
N-S	O=[N+]([O-])N1CC[N]CC1 + [SH]	2.715
N-N	O=[N+][O-] + SN1CC[N]CC1	2.086